# Proton affinities (calculated, isolated molecules, 298.15 K, machine-learned potential, ±0.02 eV)

## NCCNC(=O)C(N)Br

ion formed	atom	proton affinity (eV)
NC(Br)C(=O)NCC[NH3+]	N	9.868
NCCNC(=[OH+])C(N)Br	O	9.497
NCCNC(=O)C([NH3+])Br	N	9.329

## CCC(O)C(NN)C1(C)CNc2oncc21

ion formed	atom	proton affinity (eV)
CCC(O)C([NH2+]N)C1(C)CNc2oncc21	N	9.913
CCC(O)C(NN)C1(C)CNc2o[nH+]cc21	N	9.869
CCC(O)C(N[NH3+])C1(C)CNc2oncc21	N	9.839
CCC(O)C(NN)C1(C)C[NH2+]c2oncc21	N	9.546

## CSSCc1ccc(C)cc1

ion formed	atom	proton affinity (eV)
C[SH+]SCc1ccc(C)cc1	S	8.620
CS[SH+]Cc1ccc(C)cc1	S	8.598